Molecules relaxed and distorted: calculated positions (Å); atoms in the order of the SMILES, hydrogens last

# C[S@@](=O)[C@@H]1[C@@H]2C[C@@H]21

Relaxed:
15
positions
C 0.695 -0.851 2.048
S -0.816 -0.453 1.161
O -1.629 0.396 2.063
C -0.018 0.662 -0.005
C -0.655 0.975 -1.308
C -0.607 -0.371 -1.948
C 0.610 0.166 -1.260
H 1.133 0.073 2.424
H 0.418 -1.496 2.877
H 1.379 -1.368 1.377
H 0.460 1.485 0.520
H -0.814 1.941 -1.750
H -1.150 -1.193 -1.500
H -0.577 -0.380 -3.030
H 1.572 0.416 -1.667

43.4 kcal/mol higher:
15
positions
C 0.691 -0.828 2.003
S -0.821 -0.482 1.279
O -1.587 0.421 2.066
C 0.033 0.673 0.071
C -0.625 0.875 -1.337
C -0.630 -0.357 -1.961
C 0.567 0.163 -1.248
H 1.123 0.067 2.368
H 0.438 -1.528 2.957
H 1.407 -1.399 1.369
H 0.426 1.441 0.479
H -0.805 2.006 -1.737
H -1.064 -1.215 -1.484
H -0.517 -0.387 -3.083
H 1.489 0.359 -1.651

# NCC(CN)CF

Relaxed:
18
positions
N -1.840 0.016 0.291
C -0.703 -0.061 1.218
C 0.639 0.093 0.505
C 0.943 -1.036 -0.480
N 0.182 -0.893 -1.720
C 0.767 1.437 -0.180
F 0.612 2.456 0.760
H -2.691 -0.231 0.777
H -1.966 0.972 -0.019
H -0.759 0.684 2.018
H -0.728 -1.046 1.686
H 1.405 0.055 1.285
H 0.770 -1.988 0.036
H 2.004 -1.000 -0.733
H -0.806 -0.938 -1.504
H 0.402 -1.648 -2.354
H 0.015 1.578 -0.951
H 1.752 1.551 -0.633

4.3 kcal/mol higher:
18
positions
N -1.822 0.001 0.276
C -0.717 -0.032 1.195
C 0.637 0.057 0.497
C 0.959 -1.057 -0.465
N 0.171 -0.894 -1.720
C 0.782 1.450 -0.178
F 0.652 2.453 0.777
H -2.709 -0.234 0.742
H -1.951 0.988 -0.009
H -0.779 0.685 2.000
H -0.729 -1.052 1.664
H 1.396 0.030 1.293
H 0.756 -2.039 0.037
H 2.005 -0.987 -0.738
H -0.831 -0.960 -1.506
H 0.379 -1.645 -2.367
H 0.021 1.609 -0.956
H 1.723 1.558 -0.622